## Bonds broken and formed (computed, isolated molecules, 298.15 K, bond dissociation enthalpies in kJ/mol, from a machine-learned potential, ±3 kJ/mol)

CSCOC(=O)C(O)c1ccccc1 + CCl (chloromethane) -> COCSC + O=C(Cl)C(O)c1ccccc1: ΔH 67.3 kJ/mol
  broken: O-C in CSCOC(=O)C(O)c1ccccc1 419.5, C-Cl in CCl (chloromethane) 349.7
  formed: O-C in COCSC 346.6, C-Cl in O=C(Cl)C(O)c1ccccc1 355.3

N#CC(O)C(=O)OCCc1ccccc1 + S (hydrogen sulfide) -> N#CC(O)C(=O)S + OCCc1ccccc1 ((2-hydroxyethyl)benzene): ΔH 53.2 kJ/mol
  broken: C-O in N#CC(O)C(=O)OCCc1ccccc1 436.3, S-H in S (hydrogen sulfide) 380.5
  formed: C-S in N#CC(O)C(=O)S 320.6, O-H in OCCc1ccccc1 ((2-hydroxyethyl)benzene) 443.0